Computed effects of one substituent (gas phase, 298.15 K, machine-learned potential, ±2 kJ/mol)

**Bond dissociation enthalpy**

substituent,molecule,product,bond dissociation enthalpy (kJ/mol)
dimethylamino,CN(C)c1ccc(N)o1,CN(C)c1[c]cc(N)o1 + [H],481.8
amino,Nc1ccc(N)o1,Nc1[c]cc(N)o1 + [H],489.5
hydroxy,Nc1ccc(O)o1,Nc1c[c]c(O)o1 + [H],494.1
methoxy,COc1ccc(N)o1,COc1[c]cc(N)o1 + [H],495.3
isopropyl,CC(C)c1ccc(N)o1,CC(C)c1[c]cc(N)o1 + [H],497.7
tert-butyl,CC(C)(C)c1ccc(N)o1,CC(C)(C)c1[c]cc(N)o1 + [H],498.8
phenyl,Nc1ccc(-c2ccccc2)o1,Nc1c[c]c(-c2ccccc2)o1 + [H],498.9
cyclopropyl,Nc1ccc(C2CC2)o1,Nc1c[c]c(C2CC2)o1 + [H],499.2
ethyl,CCc1ccc(N)o1,CCc1[c]cc(N)o1 + [H],499.5
methyl,Cc1ccc(N)o1,Cc1[c]cc(N)o1 + [H],499.5
aminomethyl,NCc1ccc(N)o1,NCc1[c]cc(N)o1 + [H],499.6
H,Nc1ccco1,Nc1c[c]co1 + [H],499.9
vinyl,C=Cc1ccc(N)o1,C=Cc1[c]cc(N)o1 + [H],500.2
benzyl,Nc1ccc(Cc2ccccc2)o1,Nc1c[c]c(Cc2ccccc2)o1 + [H],500.4
hydroxymethyl,Nc1ccc(CO)o1,Nc1c[c]c(CO)o1 + [H],500.4
acetyl,CC(=O)c1ccc(N)o1,CC(=O)c1[c]cc(N)o1 + [H],500.8
methylthio,CSc1ccc(N)o1,CSc1[c]cc(N)o1 + [H],500.8
formyl,Nc1ccc(C=O)o1,Nc1c[c]c(C=O)o1 + [H],501.2
mercapto,Nc1ccc(S)o1,Nc1c[c]c(S)o1 + [H],501.4
ethynyl,C#Cc1ccc(N)o1,C#Cc1[c]cc(N)o1 + [H],502.2
acetamido,CC(=O)Nc1ccc(N)o1,CC(=O)Nc1[c]cc(N)o1 + [H],502.2
methoxycarbonyl,COC(=O)c1ccc(N)o1,COC(=O)c1[c]cc(N)o1 + [H],503.1
carboxy,Nc1ccc(C(=O)O)o1,Nc1c[c]c(C(=O)O)o1 + [H],503.6
cyano,N#Cc1ccc(N)o1,N#Cc1[c]cc(N)o1 + [H],504.3
bromo,Nc1ccc(Br)o1,Nc1c[c]c(Br)o1 + [H],504.9
trifluoromethyl,Nc1ccc(C(F)(F)F)o1,Nc1c[c]c(C(F)(F)F)o1 + [H],505.1
chloro,Nc1ccc(Cl)o1,Nc1c[c]c(Cl)o1 + [H],505.4
acetoxy,CC(=O)Oc1ccc(N)o1,CC(=O)Oc1[c]cc(N)o1 + [H],505.7
carbamoyl,NC(=O)c1ccc(N)o1,NC(=O)c1[c]cc(N)o1 + [H],505.8
methylsulfonyl,CS(=O)(=O)c1ccc(N)o1,CS(=O)(=O)c1[c]cc(N)o1 + [H],507.3
fluoro,Nc1ccc(F)o1,Nc1c[c]c(F)o1 + [H],508.6
nitro,Nc1ccc([N+](=O)[O-])o1,Nc1c[c]c([N+](=O)[O-])o1 + [H],509.3

**Oxime formation with NO**

substituent,molecule,product,reaction enthalpy (kJ/mol)
carbamoyl,NC(=O)CC(=O)c1cccc(N)c1,NC(=O)CC(=NO)c1cccc(N)c1 + O,-48.3
methylsulfonyl,CS(=O)(=O)CC(=O)c1cccc(N)c1,CS(=O)(=O)CC(=NO)c1cccc(N)c1 + O,-46.5
nitro,Nc1cccc(C(=O)C[N+](=O)[O-])c1,Nc1cccc(C(C[N+](=O)[O-])=NO)c1 + O,-45.9
bromo,Nc1cccc(C(=O)CBr)c1,Nc1cccc(C(CBr)=NO)c1 + O,-45.7
chloro,Nc1cccc(C(=O)CCl)c1,Nc1cccc(C(CCl)=NO)c1 + O,-44.8
mercapto,Nc1cccc(C(=O)CS)c1,Nc1cccc(C(CS)=NO)c1 + O,-43.9
trifluoromethyl,Nc1cccc(C(=O)CC(F)(F)F)c1,Nc1cccc(C(CC(F)(F)F)=NO)c1 + O,-43.8
cyano,N#CCC(=O)c1cccc(N)c1,N#CCC(=NO)c1cccc(N)c1 + O,-43.8
phenyl,Nc1cccc(C(=O)Cc2ccccc2)c1,Nc1cccc(C(Cc2ccccc2)=NO)c1 + O,-43.1
methoxycarbonyl,COC(=O)CC(=O)c1cccc(N)c1,COC(=O)CC(=NO)c1cccc(N)c1 + O,-43.0
tert-butyl,CC(C)(C)CC(=O)c1cccc(N)c1,CC(C)(C)CC(=NO)c1cccc(N)c1 + O,-42.9
carboxy,Nc1cccc(C(=O)CC(=O)O)c1,Nc1cccc(C(CC(=O)O)=NO)c1 + O,-42.7
vinyl,C=CCC(=O)c1cccc(N)c1,C=CCC(=NO)c1cccc(N)c1 + O,-42.6
fluoro,Nc1cccc(C(=O)CF)c1,Nc1cccc(C(CF)=NO)c1 + O,-42.6
methoxy,COCC(=O)c1cccc(N)c1,COCC(=NO)c1cccc(N)c1 + O,-42.5
dimethylamino,CN(C)CC(=O)c1cccc(N)c1,CN(C)CC(=NO)c1cccc(N)c1 + O,-42.4
ethynyl,C#CCC(=O)c1cccc(N)c1,C#CCC(=NO)c1cccc(N)c1 + O,-41.2
cyclopropyl,Nc1cccc(C(=O)CC2CC2)c1,Nc1cccc(C(CC2CC2)=NO)c1 + O,-40.9
isopropyl,CC(C)CC(=O)c1cccc(N)c1,CC(C)CC(=NO)c1cccc(N)c1 + O,-40.7
methylthio,CSCC(=O)c1cccc(N)c1,CSCC(=NO)c1cccc(N)c1 + O,-40.5
H,CC(=O)c1cccc(N)c1,CC(=NO)c1cccc(N)c1 + O,-40.4
ethyl,CCCC(=O)c1cccc(N)c1,CCCC(=NO)c1cccc(N)c1 + O,-40.1
acetamido,CC(=O)NCC(=O)c1cccc(N)c1,CC(=O)NCC(=NO)c1cccc(N)c1 + O,-39.2
benzyl,Nc1cccc(C(=O)CCc2ccccc2)c1,Nc1cccc(C(CCc2ccccc2)=NO)c1 + O,-39.1
methyl,CCC(=O)c1cccc(N)c1,CCC(=NO)c1cccc(N)c1 + O,-38.2
acetoxy,CC(=O)OCC(=O)c1cccc(N)c1,CC(=O)OCC(=NO)c1cccc(N)c1 + O,-38.1
aminomethyl,NCCC(=O)c1cccc(N)c1,NCCC(=NO)c1cccc(N)c1 + O,-34.7
amino,NCC(=O)c1cccc(N)c1,NCC(=NO)c1cccc(N)c1 + O,-33.4
hydroxymethyl,Nc1cccc(C(=O)CCO)c1,Nc1cccc(C(CCO)=NO)c1 + O,-30.6
hydroxy,Nc1cccc(C(=O)CO)c1,Nc1cccc(C(CO)=NO)c1 + O,-28.3

**Proton affinity**

substituent,molecule,product,proton affinity (kJ/mol)
cyano,N#Cc1ccc(C(N)=O)nn1,N#Cc1ccc(C(N)=O)n[nH+]1,840.7
nitro,NC(=O)c1ccc([N+](=O)[O-])nn1,NC(=O)c1ccc([N+](=O)[O-])[nH+]n1,842.0
trifluoromethyl,NC(=O)c1ccc(C(F)(F)F)nn1,NC(=O)c1ccc(C(F)(F)F)[nH+]n1,856.7
fluoro,NC(=O)c1ccc(F)nn1,NC(=O)c1ccc(F)[nH+]n1,857.1
methylsulfonyl,CS(=O)(=O)c1ccc(C(N)=O)nn1,CS(=O)(=O)c1ccc(C(N)=O)n[nH+]1,870.3
formyl,NC(=O)c1ccc(C=O)nn1,NC(=O)c1ccc(C=O)[nH+]n1,873.4
chloro,NC(=O)c1ccc(Cl)nn1,NC(=O)c1ccc(Cl)[nH+]n1,876.1
bromo,NC(=O)c1ccc(Br)nn1,NC(=O)c1ccc(Br)[nH+]n1,881.1
carboxy,NC(=O)c1ccc(C(=O)O)nn1,NC(=O)c1ccc(C(=O)O)[nH+]n1,881.1
carbamoyl,NC(=O)c1ccc(C(N)=O)nn1,NC(=O)c1ccc(C(N)=O)[nH+]n1,884.0
hydroxy,NC(=O)c1ccc(O)nn1,NC(=O)c1ccc(O)[nH+]n1,884.2
acetyl,CC(=O)c1ccc(C(N)=O)nn1,CC(=O)c1ccc(C(N)=O)n[nH+]1,892.4
mercapto,NC(=O)c1ccc(S)nn1,NC(=O)c1ccc(S)[nH+]n1,893.3
H,NC(=O)c1cccnn1,NC(=O)c1ccc[nH+]n1,894.7
ethynyl,C#Cc1ccc(C(N)=O)nn1,C#Cc1ccc(C(N)=O)n[nH+]1,901.8
methoxy,COc1ccc(C(N)=O)nn1,COc1ccc(C(N)=O)n[nH+]1,906.0
methoxycarbonyl,COC(=O)c1ccc(C(N)=O)nn1,COC(=O)c1ccc(C(N)=O)n[nH+]1,909.3
methylthio,CSc1ccc(C(N)=O)nn1,CSc1ccc(C(N)=O)n[nH+]1,912.3
acetoxy,CC(=O)Oc1ccc(C(N)=O)nn1,CC(=O)Oc1ccc(C(N)=O)n[nH+]1,916.2
vinyl,C=Cc1ccc(C(N)=O)nn1,C=Cc1ccc(C(N)=O)n[nH+]1,916.4
methyl,Cc1ccc(C(N)=O)nn1,Cc1ccc(C(N)=O)n[nH+]1,916.4
ethyl,CCc1ccc(C(N)=O)nn1,CCc1ccc(C(N)=O)n[nH+]1,921.9
hydroxymethyl,NC(=O)c1ccc(CO)nn1,NC(=O)c1ccc(CO)[nH+]n1,923.6
amino,NC(=O)c1ccc(N)nn1,NC(=O)c1ccc(N)[nH+]n1,924.5
cyclopropyl,NC(=O)c1ccc(C2CC2)nn1,NC(=O)c1ccc(C2CC2)[nH+]n1,926.8
isopropyl,CC(C)c1ccc(C(N)=O)nn1,CC(C)c1ccc(C(N)=O)n[nH+]1,927.2
phenyl,NC(=O)c1ccc(-c2ccccc2)nn1,NC(=O)c1ccc(-c2ccccc2)[nH+]n1,930.8
tert-butyl,CC(C)(C)c1ccc(C(N)=O)nn1,CC(C)(C)c1ccc(C(N)=O)n[nH+]1,934.3
benzyl,NC(=O)c1ccc(Cc2ccccc2)nn1,NC(=O)c1ccc(Cc2ccccc2)[nH+]n1,940.5
aminomethyl,NCc1ccc(C(N)=O)nn1,NCc1ccc(C(N)=O)n[nH+]1,947.1
dimethylamino,CN(C)c1ccc(C(N)=O)nn1,CN(C)c1ccc(C(N)=O)n[nH+]1,954.5